## Electron affinities of radicals, calculated (isolated molecules, 298.15 K, ±0.5 kcal/mol)

radical	anion	electron affinity (kcal/mol)
N#C[C]1NCCC1N	N#C[C-]1NCCC1N	23.3
N#CC1[N]CCC1N	N#CC1[N-]CCC1N	37.5
N#CC1NCCC1[NH]	N#CC1NCCC1[NH-]	33.8